Calculated positions (Å), relaxed molecules. Atoms in the order of the SMILES, hydrogens last

atom x y z
O1 1.923 -3.048 0.602
C2 1.828 -1.707 1.067
C3 0.428 -1.195 0.995
C4 0.067 -0.122 0.275
C5 -1.304 0.350 0.197
C6 -1.745 1.419 -0.484
C7 -0.898 2.348 -1.278
Cl8 -1.299 2.222 -3.027
H9 1.578 -3.070 -0.294
H10 2.497 -1.046 0.508
H11 2.173 -1.740 2.099
H12 -0.322 -1.755 1.544
H13 0.835 0.410 -0.275
H14 -2.032 -0.234 0.747
H15 -2.804 1.642 -0.477
H16 0.161 2.143 -1.189
H17 -1.086 3.384 -1.009

Bonds of each atom but hydrogen, with their lengths:
O1: C2 1.423, H9 0.960
C2: O1 1.423, C3 1.492, H10 1.094, H11 1.089
C3: C2 1.492, C4 1.342, H12 1.085
C4: C3 1.342, C5 1.452, H13 1.084
C5: C4 1.452, C6 1.342, H14 1.083
C6: C5 1.342, C7 1.487, H15 1.082
C7: C6 1.487, Cl8 1.799, H16 1.082, H17 1.087
Cl8: C7 1.799

Double bonds: C3=C4, C5=C6

SMILES: OC/C=C/C=C\CCl

---

atom x y z
O1 -1.245 1.396 -0.639
C2 -1.184 0.056 -0.809
C3 -0.373 -0.796 -0.173
C4 0.600 -0.438 0.907
S5 1.648 1.022 0.565
H6 -0.457 1.680 -0.150
H7 -1.890 -0.290 -1.551
H8 -0.451 -1.839 -0.444
H9 1.249 -1.279 1.131
H10 0.088 -0.167 1.833
H11 2.017 0.654 -0.668

Bonds of each atom but hydrogen, with their lengths:
O1: C2 1.352, H6 0.970
C2: O1 1.352, C3 1.337, H7 1.081
C3: C2 1.337, C4 1.497, H8 1.080
C4: C3 1.497, S5 1.829, H9 1.086, H10 1.092
S5: C4 1.829, H11 1.339

Double bond: C2=C3

SMILES: O/C=C\CS